# Proton affinities of C#CCCO[SiH3], computed (isolated molecules, 298.15 K, machine-learned potential, ±0.4 kcal/mol)

ion formed        atom  proton affinity (kcal/mol)
C#CCC[OH+][SiH3]  O     193.8